One bond to hydrogen stretched or pressed: calculated positions (Å) and forces (eV/Å, ±0.009); atoms in the order of the SMILES, hydrogens last

| molecule | bond | relaxed length (Å) | length (Å) | force on H, away from its neighbour (eV/Å) | energy above the relaxed shape (eV) |
| --- | --- | --- | --- | --- | --- |
| C=C(C)CSCc1ccc([N+](=O)[O-])cc1 | C4–H22 | 1.090 | 1.199 | -2.610 | 0.158 |
| COc1ccc(C=C=CCO)cc1 | C1–H15 | 1.085 | 1.302 | -4.079 | 0.543 |
| CC(C)CC(=O)/N=C\N | C4–H17 | 1.092 | 1.201 | -2.607 | 0.159 |
| CC(=O)C[C@@H]1CC[C@H]1[Si](C)(C)C | C12–H30 | 1.092 | 1.419 | -4.433 | 0.983 |
| N#Cc1ccc(C(=O)CC(=O)c2cccs2)cc1 | C13–H23 | 1.079 | 1.296 | -4.261 | 0.561 |
| CC(=O)/C=N\C(=O)C[C@@H]1CO1 | C10–H20 | 1.082 | 0.953 | 6.608 | 0.377 |

**C=C(C)CSCc1ccc([N+](=O)[O-])cc1**

Positions:
C1 -1.698 -1.339 -1.747
C2 -1.034 -0.483 -2.527
C3 -1.625 0.103 -3.773
C4 0.367 -0.070 -2.184
S5 0.517 1.694 -1.779
C6 -0.445 1.740 -0.247
C7 0.165 0.947 0.875
C8 -0.562 -0.069 1.494
C9 -0.013 -0.808 2.534
C10 1.273 -0.507 2.947
N11 1.862 -1.279 4.048
O12 2.977 -0.959 4.431
O13 1.201 -2.195 4.515
C14 2.024 0.501 2.358
C15 1.463 1.219 1.314
H16 -1.240 -1.763 -0.863
H17 -2.706 -1.649 -1.987
H18 -1.599 1.191 -3.739
H19 -2.654 -0.222 -3.911
H20 -1.046 -0.205 -4.646
H21 1.030 -0.200 -3.042
H22 0.800 -0.719 -1.274
H23 -1.460 1.399 -0.447
H24 -0.489 2.799 0.012
H25 -1.567 -0.283 1.158
H26 -0.560 -1.600 3.020
H27 3.021 0.703 2.717
H28 2.038 1.993 0.825

Forces:
C1 -0.029 0.007 -0.021
C2 0.040 -0.070 0.114
C3 0.003 0.005 -0.010
C4 0.883 -1.216 1.801
S5 0.009 -0.081 0.023
C6 -0.012 0.014 -0.002
C7 -0.018 -0.013 -0.002
C8 0.010 0.027 -0.014
C9 -0.003 -0.002 0.004
C10 -0.008 -0.010 0.016
N11 0.023 0.030 -0.014
O12 0.007 -0.001 -0.004
O13 -0.024 -0.023 0.013
C14 0.012 -0.004 0.004
C15 -0.006 -0.002 0.006
H16 0.010 -0.001 0.004
H17 -0.002 -0.004 -0.005
H18 -0.003 0.007 0.003
H19 0.018 -0.003 0.006
H20 -0.001 0.004 -0.001
H21 0.024 -0.048 0.085
H22 -0.943 1.388 -1.999
H23 0.013 0.003 0.002
H24 -0.006 -0.008 0.002
H25 -0.001 -0.001 -0.002
H26 0.001 -0.001 0.003
H27 0.001 -0.002 -0.005
H28 0.006 0.008 -0.006

**COc1ccc(C=C=CCO)cc1**

Positions:
C1 2.937 -3.530 -1.752
O2 2.177 -2.425 -2.199
C3 1.576 -1.669 -1.243
C4 1.661 -1.910 0.123
C5 0.997 -1.061 1.008
C6 0.252 0.023 0.560
C7 -0.427 0.890 1.532
C8 -1.143 1.951 1.236
C9 -1.869 2.995 0.929
C10 -3.352 2.923 0.691
O11 -4.073 3.705 1.632
C12 0.179 0.248 -0.823
C13 0.829 -0.582 -1.711
H14 3.766 -3.209 -1.120
H15 3.405 -4.101 -2.825
H16 2.316 -4.241 -1.204
H17 2.231 -2.740 0.512
H18 1.067 -1.253 2.071
H19 -0.312 0.627 2.579
H20 -1.409 3.976 0.867
H21 -3.598 3.346 -0.282
H22 -3.676 1.881 0.706
H23 -3.839 3.390 2.507
H24 -0.396 1.087 -1.194
H25 0.777 -0.414 -2.777

Forces:
C1 1.170 -1.441 -2.990
O2 0.151 -0.206 -0.116
C3 -0.022 0.033 0.048
C4 0.018 -0.026 -0.013
C5 -0.015 0.018 0.053
C6 0.005 -0.007 -0.023
C7 -0.013 0.027 0.002
C8 0.047 -0.058 0.021
C9 -0.024 0.036 -0.019
C10 -0.005 0.019 -0.008
O11 0.010 -0.006 -0.017
C12 -0.033 0.043 0.050
C13 0.028 -0.041 -0.053
H14 0.099 -0.050 -0.153
H15 -1.454 1.773 3.373
H16 0.040 -0.081 -0.173
H17 -0.006 0.005 -0.001
H18 0.002 0.000 -0.017
H19 -0.005 0.001 -0.014
H20 0.000 -0.001 0.001
H21 0.003 -0.011 0.016
H22 -0.003 -0.006 0.002
H23 -0.004 -0.002 0.009
H24 0.014 -0.019 0.007
H25 0.000 0.000 0.016

**CC(C)CC(=O)/N=C\N**

Positions:
C1 1.757 1.929 1.147
C2 0.662 1.132 0.452
C3 -0.707 1.489 1.015
C4 0.939 -0.369 0.594
C5 -0.077 -1.207 -0.133
O6 -0.836 -1.960 0.473
N7 -0.058 -1.016 -1.510
C8 -0.930 -1.653 -2.235
N9 -1.880 -2.501 -1.835
H10 1.776 1.704 2.215
H11 1.592 3.000 1.034
H12 2.739 1.693 0.736
H13 0.675 1.366 -0.614
H14 -0.764 1.231 2.074
H15 -0.899 2.558 0.919
H16 -1.508 0.957 0.501
H17 2.021 -0.613 0.134
H18 0.925 -0.657 1.646
H19 -0.895 -1.485 -3.307
H20 -2.492 -2.922 -2.506
H21 -1.941 -2.697 -0.844

Forces:
C1 0.017 0.001 -0.028
C2 0.111 -0.027 -0.037
C3 -0.020 -0.009 0.001
C4 2.064 -0.431 -0.882
C5 0.098 -0.048 -0.093
O6 0.015 0.030 0.025
N7 -0.033 0.009 -0.021
C8 0.043 0.034 0.013
N9 -0.036 -0.037 0.022
H10 -0.001 -0.005 0.020
H11 -0.013 0.011 0.004
H12 -0.012 -0.003 0.004
H13 0.001 0.003 -0.003
H14 -0.003 -0.004 0.014
H15 0.014 -0.015 -0.006
H16 0.002 -0.003 0.000
H17 -2.352 0.504 1.006
H18 0.094 -0.018 -0.030
H19 0.000 0.003 0.002
H20 0.005 0.001 0.000
H21 0.002 0.003 -0.011

**CC(=O)C[C@@H]1CC[C@H]1[Si](C)(C)C**

Positions:
C1 3.136 -1.746 -1.473
C2 2.060 -0.699 -1.351
O3 1.096 -0.687 -2.086
C4 2.247 0.339 -0.266
C5 0.998 1.119 0.060
C6 1.091 2.216 1.139
C7 -0.322 1.816 1.605
C8 -0.121 0.437 0.905
Si9 -1.632 -0.371 0.137
C10 -1.320 -2.157 -0.318
C11 -2.989 -0.311 1.427
C12 -2.150 0.599 -1.373
H13 4.126 -1.288 -1.445
H14 3.006 -2.311 -2.390
H15 3.068 -2.420 -0.619
H16 2.646 -0.150 0.628
H17 3.040 1.012 -0.614
H18 0.571 1.527 -0.857
H19 1.261 3.242 0.816
H20 1.835 1.949 1.893
H21 -1.085 2.410 1.099
H22 -0.530 1.813 2.672
H23 0.355 -0.244 1.620
H24 -0.593 -2.237 -1.126
H25 -0.952 -2.725 0.538
H26 -2.245 -2.631 -0.652
H27 -3.212 0.717 1.719
H28 -2.700 -0.856 2.327
H29 -3.910 -0.758 1.050
H30 -2.364 1.967 -1.064
H31 -3.079 0.206 -1.788
H32 -1.380 0.537 -2.142

Forces:
C1 0.028 0.021 0.017
C2 0.046 0.012 0.041
O3 -0.054 -0.005 -0.037
C4 0.007 -0.008 -0.014
C5 -0.011 0.007 -0.002
C6 -0.011 0.016 0.009
C7 -0.003 0.005 -0.017
C8 -0.008 0.014 -0.022
Si9 -0.016 0.242 0.200
C10 -0.042 0.011 -0.103
C11 -0.004 -0.006 -0.028
C12 -0.516 3.448 0.863
H13 -0.027 -0.009 0.001
H14 -0.004 -0.011 -0.025
H15 0.001 -0.002 0.004
H16 0.002 -0.008 0.009
H17 0.001 -0.001 0.000
H18 -0.004 0.000 0.006
H19 0.000 -0.014 0.000
H20 0.002 0.002 -0.005
H21 0.011 -0.020 0.010
H22 0.007 -0.001 0.011
H23 0.006 -0.013 0.012
H24 0.004 -0.011 0.006
H25 0.004 0.023 0.019
H26 0.013 -0.002 0.005
H27 0.006 -0.005 -0.010
H28 0.000 -0.011 0.005
H29 0.004 0.004 0.008
H30 0.659 -4.269 -0.998
H31 -0.096 0.291 0.030
H32 -0.012 0.300 0.005

**N#Cc1ccc(C(=O)CC(=O)c2cccs2)cc1**

Positions:
N1 2.256 1.475 -5.696
C2 1.649 1.172 -4.759
C3 0.896 0.792 -3.598
C4 0.662 1.724 -2.588
C5 -0.072 1.355 -1.468
C6 -0.564 0.054 -1.353
C7 -1.351 -0.398 -0.167
O8 -1.723 -1.548 -0.070
C9 -1.683 0.612 0.921
C10 -0.472 0.993 1.766
O11 0.029 2.098 1.678
C12 0.058 -0.019 2.678
C13 -0.379 -1.307 2.897
C14 0.407 -1.982 3.859
C15 1.417 -1.192 4.344
S16 1.427 0.362 3.645
C17 -0.322 -0.875 -2.368
C18 0.402 -0.513 -3.489
H19 1.053 2.726 -2.682
H20 -0.234 2.081 -0.683
H21 -2.068 1.531 0.486
H22 -2.445 0.156 1.550
H23 -1.382 -1.836 2.270
H24 0.238 -2.999 4.177
H25 2.156 -1.454 5.082
H26 -0.711 -1.876 -2.257
H27 0.592 -1.223 -4.280

Forces:
N1 0.041 0.023 -0.064
C2 -0.045 -0.028 0.067
C3 -0.005 -0.002 0.006
C4 -0.015 -0.020 0.013
C5 0.011 0.000 -0.020
C6 -0.004 0.017 0.009
C7 0.004 0.057 0.003
O8 -0.030 -0.054 -0.031
C9 0.002 0.001 -0.008
C10 -0.008 -0.017 0.007
O11 0.015 0.030 -0.006
C12 -0.189 -0.065 -0.128
C13 -3.013 -1.558 -1.844
C14 -0.089 -0.164 -0.008
C15 -0.031 0.022 -0.039
S16 0.012 -0.010 0.014
C17 -0.003 -0.021 0.004
C18 0.017 0.037 0.000
H19 0.002 0.004 -0.004
H20 -0.002 -0.004 0.004
H21 0.004 0.000 -0.003
H22 0.004 0.005 0.002
H23 3.313 1.740 2.037
H24 0.005 0.025 -0.003
H25 0.002 -0.010 0.006
H26 0.001 0.002 0.000
H27 0.000 -0.014 -0.012

**CC(=O)/C=N\C(=O)C[C@@H]1CO1**

Positions:
C1 2.889 1.194 -1.327
C2 1.683 0.715 -0.579
O3 0.670 0.326 -1.112
C4 1.766 0.753 0.932
N5 0.984 0.119 1.699
C6 -0.003 -0.770 1.207
O7 0.265 -1.924 0.987
C8 -1.393 -0.190 1.182
C9 -2.340 -1.083 0.436
C10 -2.581 -0.879 -0.987
O11 -3.540 -0.451 -0.010
H12 3.763 0.616 -1.022
H13 3.089 2.238 -1.075
H14 2.728 1.095 -2.394
H15 2.542 1.372 1.379
H16 -1.369 0.797 0.720
H17 -1.721 -0.058 2.215
H18 -2.479 -2.077 0.842
H19 -2.896 -1.713 -1.599
H20 -2.118 -0.176 -1.433

Forces:
C1 0.013 0.024 0.030
C2 0.016 0.006 0.005
O3 -0.034 -0.017 -0.016
C4 0.024 0.015 0.021
N5 -0.003 0.004 -0.008
C6 0.023 -0.015 0.005
O7 -0.008 0.018 0.002
C8 0.011 -0.017 -0.027
C9 -0.090 -0.050 0.020
C10 -3.041 -4.836 2.892
O11 -0.031 0.020 0.098
H12 -0.006 0.007 -0.006
H13 -0.005 -0.031 -0.007
H14 0.001 0.002 -0.018
H15 -0.019 -0.010 -0.006
H16 0.001 0.004 0.007
H17 -0.009 0.002 0.010
H18 -0.001 0.020 0.000
H19 -0.027 -0.055 0.070
H20 3.183 4.910 -3.071